**Enthalpies of homolysis of BrC=COc1ccccc1 (calculated, isolated molecules, 298.15 K, ±2 kJ/mol)**

bond  radicals formed                          enthalpy of homolysis (kJ/mol)
C-Br  bromine atom, [Br] + [CH]=COc1ccccc1     342
C-O   [CH]=CBr + phenoxy radical, [O]c1ccccc1  323
C-O   [O]C=CBr + phenyl radical, [c]1ccccc1    315
C-H   Br[C]=COc1ccccc1 + hydrogen atom, [H]    468
C-H   BrC=[C]Oc1ccccc1 + hydrogen atom, [H]    449
C-H   BrC=COc1[c]cccc1 + hydrogen atom, [H]    472
C-H   BrC=COc1c[c]ccc1 + hydrogen atom, [H]    472
C-H   BrC=COc1cc[c]cc1 + hydrogen atom, [H]    476